**Tautomers, calculated (isolated molecules, 298.15 K, ±0.6 kcal/mol)**

tautomer A	tautomer B	ΔH (A to B) (kcal/mol)	ΔG (A to B) (kcal/mol)
C=C(O)c1nccc([N+](=O)[O-])n1	CC(=O)c1nccc([N+](=O)[O-])n1	-3.5	-4.3
C=C(O)c1nccc([Si](C)(C)C)n1	CC(=O)c1nccc([Si](C)(C)C)n1	-3.7	-4.5
C=C(O)c1ncccn1	CC(=O)c1ncccn1	-3.5	-4.4
CC(C)(C)c1ccnc(C(=N)O)n1	CC(C)(C)c1ccnc(C(N)=O)n1	-11.0	-11.7